**Bonds broken and formed, computed (gas phase, 298.15 K, bond dissociation enthalpies in kJ/mol, ±2 kJ/mol)**

NCNC(=S)NC(=O)O + CCl (chloromethane) -> CNC(=S)NCN + O=C(O)Cl
Broken: N-C in NCNC(=S)NC(=O)O 408.2, C-Cl in CCl (chloromethane) 349.7
Formed: N-C in CNC(=S)NCN 341.1, C-Cl in O=C(O)Cl 352.0
ΔH = 757.9 - 693.1 = 64.8 kJ/mol